**Conformers, calculated (isolated molecules, atoms numbered as in the SMILES, hydrogens last, from a machine-learned potential, ±0.1 kcal/mol)**

C[S@](=O)C=N

conformer	shape	relative energy (kcal/mol)
1	C1-S2-C4-N5 115°; hydrogen bond N5-H···O3 2.13 Å	0.00
2	C1-S2-C4-N5 -53°	4.40
3	C1-S2-C4-N5 -101°	5.01

NNc1ocnc1CCO

conformer	shape	relative energy (kcal/mol)
1	H11-N1-N2-C3 -30°; N1-N2-C3-O4 -71°; N6-C7-C8-C9 -49°; C7-C8-C9-O10 69°; C8-C9-O10-H19 -51°; hydrogen bond O10-H···N6 2.08 Å	0.00
2	H11-N1-N2-C3 -92°; N1-N2-C3-O4 -154°; N6-C7-C8-C9 80°; C7-C8-C9-O10 69°; C8-C9-O10-H19 -171°; hydrogen bond N1-H···O10 2.10 Å	0.36
3	H11-N1-N2-C3 -32°; N1-N2-C3-O4 -43°; N6-C7-C8-C9 113°; C7-C8-C9-O10 68°; C8-C9-O10-H19 -176°; hydrogen bond N2-H···O10 2.17 Å	0.89
4	H11-N1-N2-C3 -26°; N1-N2-C3-O4 125°; N6-C7-C8-C9 -48°; C7-C8-C9-O10 68°; C8-C9-O10-H19 -50°; hydrogen bond O10-H···N6 2.06 Å	1.28
5	H11-N1-N2-C3 -28°; N1-N2-C3-O4 131°; N6-C7-C8-C9 -76°; C7-C8-C9-O10 179°; C8-C9-O10-H19 -69°	3.28

CC(=O)O/C=C/CCO

conformer	shape	relative energy (kcal/mol)
1	C1-C2-O4-C5 180°; C2-O4-C5-C6 179°; C5-C6-C7-C8 -109°; C6-C7-C8-O9 64°; C7-C8-O9-H19 -50°	0.00
2	C1-C2-O4-C5 -179°; C2-O4-C5-C6 -176°; C5-C6-C7-C8 -120°; C6-C7-C8-O9 -63°; C7-C8-O9-H19 176°	0.96
3	C1-C2-O4-C5 -179°; C2-O4-C5-C6 -178°; C5-C6-C7-C8 -115°; C6-C7-C8-O9 -176°; C7-C8-O9-H19 -178°	1.17
4	C1-C2-O4-C5 -179°; C2-O4-C5-C6 -179°; C5-C6-C7-C8 -114°; C6-C7-C8-O9 -175°; C7-C8-O9-H19 -65°	1.22
5	C1-C2-O4-C5 180°; C2-O4-C5-C6 179°; C5-C6-C7-C8 120°; C6-C7-C8-O9 -60°; C7-C8-O9-H19 -57°	1.64

CC(=O)O/C=C\CCO

conformer	shape	relative energy (kcal/mol)
1	C1-C2-O4-C5 179°; C2-O4-C5-C6 177°; C5-C6-C7-C8 -107°; C6-C7-C8-O9 63°; C7-C8-O9-H19 -52°	0.00
2	C1-C2-O4-C5 180°; C2-O4-C5-C6 179°; C5-C6-C7-C8 -120°; C6-C7-C8-O9 -63°; C7-C8-O9-H19 176°	0.94
3	C1-C2-O4-C5 -180°; C2-O4-C5-C6 -177°; C5-C6-C7-C8 -88°; C6-C7-C8-O9 -60°; C7-C8-O9-H19 67°	0.96
4	C1-C2-O4-C5 179°; C2-O4-C5-C6 178°; C5-C6-C7-C8 -113°; C6-C7-C8-O9 -177°; C7-C8-O9-H19 -179°	1.16
5	C1-C2-O4-C5 -179°; C2-O4-C5-C6 -179°; C5-C6-C7-C8 -127°; C6-C7-C8-O9 -61°; C7-C8-O9-H19 -68°	1.25

C=C[C@H](O/C=C/c1ccc(C)cc1)[Si](C)(C)C

conformer	shape	relative energy (kcal/mol)
1	C1-C2-C3-O4 12°; C2-C3-O4-C5 80°; C3-O4-C5-C6 -6°; C5-C6-C7-C8 -26°; C2-C3-Si14-C15 -176°	0.00
2	C1-C2-C3-O4 12°; C2-C3-O4-C5 78°; C3-O4-C5-C6 -3°; C5-C6-C7-C8 -159°; C2-C3-Si14-C15 -52°	0.26
3	C1-C2-C3-O4 11°; C2-C3-O4-C5 76°; C3-O4-C5-C6 172°; C5-C6-C7-C8 164°; C2-C3-Si14-C15 -56°	0.46
4	C1-C2-C3-O4 -136°; C2-C3-O4-C5 67°; C3-O4-C5-C6 179°; C5-C6-C7-C8 -8°; C2-C3-Si14-C15 177°	1.17
5	C1-C2-C3-O4 9°; C2-C3-O4-C5 143°; C3-O4-C5-C6 5°; C5-C6-C7-C8 -158°; C2-C3-Si14-C15 -179°	1.68

C=C[C@H](O/C=C\c1ccc(C)cc1)[Si](C)(C)C

conformer	shape	relative energy (kcal/mol)
1	C1-C2-C3-O4 11°; C2-C3-O4-C5 75°; C3-O4-C5-C6 -168°; C5-C6-C7-C8 -4°; C2-C3-Si14-C15 -53°	0.00
2	C1-C2-C3-O4 -137°; C2-C3-O4-C5 67°; C3-O4-C5-C6 174°; C5-C6-C7-C8 -177°; C2-C3-Si14-C15 -63°	0.72
3	C1-C2-C3-O4 8°; C2-C3-O4-C5 140°; C3-O4-C5-C6 163°; C5-C6-C7-C8 5°; C2-C3-Si14-C15 63°	1.16
4	C1-C2-C3-O4 -142°; C2-C3-O4-C5 135°; C3-O4-C5-C6 154°; C5-C6-C7-C8 10°; C2-C3-Si14-C15 55°	2.04
5	C1-C2-C3-O4 -142°; C2-C3-O4-C5 144°; C3-O4-C5-C6 159°; C5-C6-C7-C8 8°; C2-C3-Si14-C15 174°	2.12